Electron affinities of radicals (computed, gas phase, 298.15 K, ±0.02 eV):

radical	anion	electron affinity (eV)
N#C[C]1CC(=O)N(CN)C1	N#C[C-]1CC(=O)N(CN)C1	1.800
N#CC1[CH]C(=O)N(CN)C1	N#CC1[CH-]C(=O)N(CN)C1	2.324
N#C[C]1CC(=O)N(CO)C1	N#C[C-]1CC(=O)N(CO)C1	1.867
N#CC1[CH]C(=O)N(CO)C1	N#CC1[CH-]C(=O)N(CO)C1	2.519
N#CC1CC(=O)N(C[O])C1	N#CC1CC(=O)N(C[O-])C1	2.897
N#C[C]1CC(=O)N(F)C1	N#C[C-]1CC(=O)N(F)C1	2.210
N#CC1[CH]C(=O)N(F)C1	N#CC1[CH-]C(=O)N(F)C1	2.789
N#C[C]1CC(=O)N(N)C1	N#C[C-]1CC(=O)N(N)C1	1.814
N#CC1[CH]C(=O)N(N)C1	N#CC1[CH-]C(=O)N(N)C1	2.349
N#CC1CC(=O)N([NH])C1	N#CC1CC(=O)N([NH-])C1	1.429